Conformers (calculated, gas phase, atoms numbered as in the SMILES, hydrogens last, from a machine-learned potential, ±0.004 eV)

**Cc1c(S)nnc(/C=N/O)c1SCC(F)F**

conformer: shape | ΔE (eV)
- 1: C2-C3-S4-H20 180°; N6-C7-C8-N9 -165°; C8-N9-O10-H22 180°; C7-C11-S12-C13 -77°; C11-S12-C13-C14 -80° | 0.000
- 2: C2-C3-S4-H20 180°; N6-C7-C8-N9 165°; C8-N9-O10-H22 179°; C7-C11-S12-C13 74°; C11-S12-C13-C14 -148° | 0.049
- 3: C2-C3-S4-H20 179°; N6-C7-C8-N9 44°; C8-N9-O10-H22 179°; C7-C11-S12-C13 70°; C11-S12-C13-C14 82° | 0.067

**Cc1c(S)nnc(/C=N\O)c1SCC(F)F**

- 1: C2-C3-S4-H20 180°; N6-C7-C8-N9 8°; C8-N9-O10-H22 -4°; C7-C11-S12-C13 71°; C11-S12-C13-C14 81°; hydrogen bond O10-H···N6 1.73 Å | 0.000
- 2: C2-C3-S4-H20 179°; N6-C7-C8-N9 76°; C8-N9-O10-H22 -176°; C7-C11-S12-C13 75°; C11-S12-C13-C14 84° | 0.119
- 3: C2-C3-S4-H20 180°; N6-C7-C8-N9 -127°; C8-N9-O10-H22 -178°; C7-C11-S12-C13 116°; C11-S12-C13-C14 -73° | 0.128
- 4: C2-C3-S4-H20 -179°; N6-C7-C8-N9 -78°; C8-N9-O10-H22 178°; C7-C11-S12-C13 -68°; C11-S12-C13-C14 131° | 0.146

**C=C[C@H](CCl)C[C@H](Cl)C=C**

- 1: C1-C2-C3-C4 -121°; C2-C3-C4-Cl5 -64°; C2-C3-C6-C7 -63°; C3-C6-C7-Cl8 -63°; C6-C7-C9-C10 -121° | 0.000
- 2: C1-C2-C3-C4 -121°; C2-C3-C4-Cl5 -64°; C2-C3-C6-C7 -63°; C3-C6-C7-Cl8 -62°; C6-C7-C9-C10 -2° | 0.027
- 3: C1-C2-C3-C4 126°; C2-C3-C4-Cl5 -71°; C2-C3-C6-C7 -180°; C3-C6-C7-Cl8 180°; C6-C7-C9-C10 -125° | 0.072
- 4: C1-C2-C3-C4 -116°; C2-C3-C4-Cl5 175°; C2-C3-C6-C7 87°; C3-C6-C7-Cl8 -63°; C6-C7-C9-C10 -119° | 0.105
- 5: C1-C2-C3-C4 110°; C2-C3-C4-Cl5 61°; C2-C3-C6-C7 -69°; C3-C6-C7-Cl8 -65°; C6-C7-C9-C10 -1° | 0.122

**C=C[C@H](CCl)C[C@@H](Cl)C=C**

- 1: C1-C2-C3-C4 -118°; C2-C3-C4-Cl5 -68°; C2-C3-C6-C7 174°; C3-C6-C7-Cl8 57°; C6-C7-C9-C10 119° | 0.000
- 2: C1-C2-C3-C4 -115°; C2-C3-C4-Cl5 173°; C2-C3-C6-C7 -65°; C3-C6-C7-Cl8 175°; C6-C7-C9-C10 122° | 0.008
- 3: C1-C2-C3-C4 -119°; C2-C3-C4-Cl5 -69°; C2-C3-C6-C7 175°; C3-C6-C7-Cl8 57°; C6-C7-C9-C10 -121° | 0.031
- 4: C1-C2-C3-C4 -115°; C2-C3-C4-Cl5 173°; C2-C3-C6-C7 -68°; C3-C6-C7-Cl8 166°; C6-C7-C9-C10 -8° | 0.058
- 5: C1-C2-C3-C4 -125°; C2-C3-C4-Cl5 60°; C2-C3-C6-C7 178°; C3-C6-C7-Cl8 55°; C6-C7-C9-C10 122° | 0.086

**CP(C)[C@H](Nc1cc(CNc2nnns2)ccn1)c1ccns1**

- 1: C1-P2-C4-N5 -50°; P2-C4-N5-C6 173°; C4-N5-C6-C7 -16°; C7-C8-C9-N10 71°; C8-C9-N10-C11 -87° | 0.000
- 2: C1-P2-C4-N5 -52°; P2-C4-N5-C6 150°; C4-N5-C6-C7 24°; C7-C8-C9-N10 -29°; C8-C9-N10-C11 -69° | 0.081
- 3: C1-P2-C4-N5 83°; P2-C4-N5-C6 155°; C4-N5-C6-C7 -171°; C7-C8-C9-N10 88°; C8-C9-N10-C11 -80° | 0.112
- 4: C1-P2-C4-N5 -176°; P2-C4-N5-C6 166°; C4-N5-C6-C7 163°; C7-C8-C9-N10 130°; C8-C9-N10-C11 172° | 0.135
- 5: C1-P2-C4-N5 -50°; P2-C4-N5-C6 153°; C4-N5-C6-C7 20°; C7-C8-C9-N10 97°; C8-C9-N10-C11 177° | 0.169

**CC(=O)O[C@H]1C(=O)OC[C@@H]1c1ccco1**

- 1: C1-C2-O4-C5 -176°; C2-O4-C5-C6 122°; C9-C10-C11-C12 -114° | 0.000
- 2: C1-C2-O4-C5 -178°; C2-O4-C5-C6 123°; C9-C10-C11-C12 -113° | 0.001
- 3: C1-C2-O4-C5 -174°; C2-O4-C5-C6 101°; C9-C10-C11-C12 122° | 0.017
- 4: C1-C2-O4-C5 -176°; C2-O4-C5-C6 100°; C9-C10-C11-C12 120° | 0.017
- 5: C1-C2-O4-C5 175°; C2-O4-C5-C6 -53°; C9-C10-C11-C12 121° | 0.020